Calculated geometry (isolated molecules, Å, at the energy minimum)

42
C14H27N
H 3.806 -0.558 -2.192
H 2.280 0.293 -2.377
H 2.201 -1.046 -0.324
C 3.167 0.207 -1.752
H 0.944 -1.356 1.488
C 2.055 0.988 0.388
H -4.823 -1.421 0.074
H 4.682 -1.243 -0.098
H -4.193 0.615 -1.109
H 3.704 1.157 -1.797
N -3.850 -1.243 -0.130
H -3.768 -1.085 1.920
C -0.315 0.346 -0.359
C 0.564 -0.406 1.877
C 1.653 0.658 1.826
H -1.055 1.449 -2.015
H -1.883 -1.200 -1.866
H 0.081 -0.561 -0.834
C -0.687 -0.012 1.087
C -3.212 -0.701 1.065
C -1.738 -1.116 1.222
C -2.379 -0.227 -1.876
H -3.297 0.394 1.106
H 0.390 2.312 0.121
C 2.826 -0.149 -0.307
H -2.501 0.043 -2.926
H 3.915 -0.881 1.441
H -2.100 1.531 -0.628
H 0.282 -0.593 2.915
H 1.269 1.571 2.291
H -1.532 -1.921 0.513
H 2.514 0.350 2.420
H 4.740 0.397 0.548
C 0.788 1.410 -0.358
H -1.090 0.901 1.549
C -1.486 0.841 -1.217
C 4.110 -0.490 0.445
H -4.416 -0.852 -2.065
H 2.735 1.849 0.410
C -3.784 -0.389 -1.306
H -1.619 -1.554 2.216
H 1.021 1.692 -1.385

Structure: CC(C)[C@@H]1CC[C@@H]2CCNCCC[C@H]2C1

42
C14H27N
C -0.452 0.503 1.888
C -0.770 -0.173 -2.724
H -0.557 -0.422 2.474
H 3.077 -1.293 -0.917
C 1.192 -0.423 -0.443
H -2.078 -0.071 0.585
H 1.347 -2.165 -4.378
H -3.206 1.255 1.810
H -1.223 2.605 4.558
H 1.745 -2.417 -1.106
H -0.176 0.669 -2.366
H -1.109 2.529 2.049
H 1.153 1.790 1.279
H 1.774 -1.194 1.478
H 2.839 0.057 0.861
H -1.031 1.175 -0.074
C -0.629 1.863 4.025
C 2.049 -1.381 -1.279
H 0.285 0.008 -4.586
H -2.837 0.324 3.263
H 2.201 -0.060 -2.983
H -0.665 -2.158 -1.929
H -2.067 -1.268 -1.370
H 1.495 0.895 2.750
C -1.212 1.609 2.637
H 1.225 0.561 -0.928
C -0.073 -0.799 -3.931
C -1.036 0.239 0.500
H -0.639 0.944 4.616
H 0.396 2.227 3.986
N 0.993 -1.715 -3.548
H 3.018 -1.602 -3.162
C 1.039 0.812 1.764
C -2.699 1.291 2.772
C 2.102 -1.138 -2.793
H -0.279 -1.746 0.333
H -1.711 0.259 -3.068
C 1.790 -0.234 0.950
H -3.196 2.046 3.381
C -1.001 -1.179 -1.588
C -0.277 -0.836 -0.281
H -0.798 -1.384 -4.502

Structure: CC(C)[C@@H]1CC[C@H]2CCNCCC[C@@H]2C1

42
C14H27N
C 0.308 -0.732 -0.962
C 0.454 0.622 -1.657
H 2.466 0.974 -0.995
H 1.156 1.677 -4.903
H 0.068 -1.655 0.919
C -1.493 -0.197 0.766
H -0.988 -2.670 2.345
H 1.577 0.857 3.211
H 1.945 -0.281 1.198
H 0.760 -1.663 3.234
H 0.181 2.132 0.668
C 0.671 0.450 2.754
H -2.548 -2.519 3.121
C -1.759 -1.944 2.633
H -1.952 0.118 -0.174
H -0.457 -1.336 -1.453
N -1.225 -0.988 3.601
H 1.574 2.450 -1.334
C -0.039 -0.641 0.527
C 1.126 1.586 0.578
H -0.509 1.149 -1.606
H 1.809 2.390 -3.435
H -0.097 1.219 2.870
H -0.305 -1.375 -3.545
H -1.470 -1.304 4.526
H -3.330 -0.869 1.643
C -2.357 -1.293 1.386
C -0.241 -0.349 -3.899
H 1.763 -0.069 -3.199
H 0.531 -0.590 4.605
C 0.807 0.466 -3.145
H 1.879 2.183 1.099
C 1.485 1.456 -0.897
H 0.069 2.415 -3.729
C 0.977 1.817 -3.837
H -0.006 -0.380 -4.963
C 0.978 0.234 1.268
H -1.227 0.109 -3.790
H -2.538 -2.083 0.651
H 1.256 -1.272 -1.076
H -1.524 0.671 1.424
C 0.226 -0.764 3.573

Structure: CC(C)[C@@H]1CC[C@H]2CCNCCC[C@H]2C1

46
C15H29OP
H 0.528 0.702 -1.649
H 2.910 3.307 -1.782
H -0.754 -1.326 -0.924
H -4.266 -0.467 -0.162
H 2.450 1.739 -2.452
C 2.415 -1.989 1.448
C 0.496 0.436 1.793
O -3.442 -2.083 0.712
H -3.016 1.576 -0.965
C 1.332 3.364 0.375
C -2.085 1.005 -0.960
H -1.070 2.408 0.288
H -1.148 -1.738 2.070
H 3.297 -2.580 1.199
H -2.309 0.340 1.066
H 2.439 1.589 -0.032
H 2.258 3.921 0.523
H 2.469 -2.832 -1.473
P 2.041 -0.963 -0.035
C 1.615 2.136 -0.491
H 1.202 -1.822 -2.151
C 2.095 2.588 -1.867
H -1.976 0.559 -1.955
C -1.037 -2.095 1.044
C 0.420 -0.054 0.345
H 0.620 4.037 -0.103
H -2.165 -3.323 -0.323
H -0.845 2.706 -1.421
H 1.286 3.069 -2.423
C 1.563 -2.278 -1.229
H -0.323 1.119 2.024
H 1.626 -2.665 1.771
H -3.226 -1.428 -1.230
H 0.940 3.106 1.358
C -3.329 -1.021 -0.212
C -2.151 -0.102 0.076
H -2.449 -3.698 1.386
H 2.686 -1.340 2.280
H -0.181 -2.766 1.020
C -0.906 1.913 -0.672
H 0.814 -2.979 -0.862
C -0.848 -0.914 0.090
H 0.448 -0.389 2.501
H 1.431 0.968 1.976
C 0.423 1.154 -0.652
C -2.280 -2.887 0.680

Structure: CC(C)[C@@H]1CC[C@H]2COCC[C@@H]2[C@@]1(C)P(C)C

35
C11H21NOS
H -1.110 0.012 2.135
H -2.409 2.259 0.613
H 0.673 0.764 -1.025
C 2.278 -3.449 -0.354
H -0.299 2.881 -1.501
C -1.847 1.970 -0.282
H -1.304 4.035 -0.636
H -0.067 3.127 0.230
C -0.540 0.648 1.453
C 0.176 -1.888 0.299
C -2.845 1.876 -1.431
H 2.316 -2.915 -1.306
H 3.322 -0.961 1.435
N 0.146 -1.263 -1.014
H 1.109 -1.795 2.183
C 0.931 0.242 1.515
H -2.351 1.641 -2.374
H -0.799 -1.879 0.801
S 0.538 -3.656 0.111
H -0.484 -1.800 -1.594
H -3.594 1.106 -1.241
H -0.624 1.660 1.853
H 1.509 0.855 0.820
H -3.364 2.825 -1.566
H 2.692 -4.447 -0.462
C -0.817 3.063 -0.559
H -2.014 -0.119 0.068
H 1.319 0.476 2.509
C -0.232 0.157 -1.052
C 2.624 -1.419 0.735
C -1.199 0.612 0.046
H 2.725 -0.922 -0.237
O 3.024 -2.775 0.620
C 1.199 -1.248 1.242
H -0.681 0.329 -2.030

Structure: CC(C)[C@@H]1CC[C@@H]2COCS[C@@H]2NC1

35
C11H21NOS
H 5.001 1.060 -1.314
C -0.234 0.402 -1.753
S 3.335 0.743 0.350
C -1.034 -0.590 -0.909
H -0.407 -1.464 -0.713
C 1.978 1.245 -2.509
H -1.885 -0.957 -1.487
H 0.992 -0.559 1.153
H -0.616 1.855 0.830
H -3.623 -1.451 2.852
H -2.664 0.012 3.022
C 3.958 0.763 -1.364
H -0.332 0.134 -2.809
H -2.738 -1.814 0.579
H -3.957 -0.056 1.824
C -2.178 -1.169 1.263
H 2.046 0.645 -3.424
H -1.589 -2.851 2.485
C -1.118 -2.027 1.949
H -0.654 1.409 -1.656
H 1.621 -0.601 -1.449
H -0.836 0.848 2.231
C 1.568 0.991 -0.039
H -2.412 0.633 0.153
C -0.557 0.822 1.176
H 1.406 2.146 -2.733
H 1.375 2.067 -0.043
H 3.887 -0.234 -1.807
O 3.272 1.703 -2.140
C 1.259 0.433 -1.427
N 0.846 0.438 1.083
H -0.555 -1.445 2.681
C -3.162 -0.633 2.298
C -1.581 -0.035 0.407
H -0.412 -2.460 1.240

Structure: CC(C)[C@@H]1CC[C@H]2COCS[C@@H]2NC1